Bond strengths (calculated, isolated molecules, 298.15 K, ±0.02 eV)

C=CCC(C)(C)Cc1ccccc1:

bond  radicals formed                 bond dissociation enthalpy (eV)
C-C   [CH]=C + [CH2]C(C)(C)Cc1ccccc1  4.362
C-C   [CH2]C=C + C[C](C)Cc1ccccc1     3.115
C-C   C=CC[C](C)Cc1ccccc1 + [CH3]     3.758
C-C   C=CC[C](C)C + [CH2]c1ccccc1     3.253
C-C   [CH2]C(C)(C)CC=C + [c]1ccccc1   4.473
C-H   [CH]=CCC(C)(C)Cc1ccccc1 + [H]   4.801
C-H   C=[C]CC(C)(C)Cc1ccccc1 + [H]    4.616
C-H   C=C[CH]C(C)(C)Cc1ccccc1 + [H]   3.810
C-H   [CH2]C(C)(CC=C)Cc1ccccc1 + [H]  4.439
C-H   C=CCC(C)(C)[CH]c1ccccc1 + [H]   3.936
C-H   C=CCC(C)(C)Cc1[c]cccc1 + [H]    4.856
C-H   C=CCC(C)(C)Cc1c[c]ccc1 + [H]    4.871
C-H   C=CCC(C)(C)Cc1cc[c]cc1 + [H]    4.892

CC(=O)c1cc(C(C)(C)C)[nH]n1:

bond  radicals formed                       bond dissociation enthalpy (eV)
C-C   [CH3] + CC(C)(C)c1cc([C]=O)n[nH]1     3.787
C-C   C[C]=O + CC(C)(C)c1c[c]n[nH]1         4.527
C-C   CC(=O)c1c[c][nH]n1 + C[C](C)C         4.695
C-C   C[C](C)c1cc(C(C)=O)n[nH]1 + [CH3]     3.308
C-H   [CH2]C(=O)c1cc(C(C)(C)C)[nH]n1 + [H]  4.161
C-H   CC(=O)c1[c]c(C(C)(C)C)[nH]n1 + [H]    5.271
C-H   [CH2]C(C)(C)c1cc(C(C)=O)n[nH]1 + [H]  4.426
N-H   CC(=O)C1=N[N]C(C(C)(C)C)=C1 + [H]     4.592